Calculated effects of one substituent (gas phase, 298.15 K, ±0.5 kcal/mol)

Bond dissociation enthalpy:

{"substituent": "cyanomethyl", "molecule": "N#CCCCCCl", "product": "[CH2]CCCC#N + [Cl]", "bond_dissociation_enthalpy_kcal_per_mol": 85.0}
{"substituent": "isopropyl", "molecule": "CC(C)CCCCl", "product": "[CH2]CCC(C)C + [Cl]", "bond_dissociation_enthalpy_kcal_per_mol": 85.0}
{"substituent": "cyano", "molecule": "N#CCCCCl", "product": "[CH2]CCC#N + [Cl]", "bond_dissociation_enthalpy_kcal_per_mol": 85.1}
{"substituent": "2-hydroxyethyl", "molecule": "OCCCCCCl", "product": "[CH2]CCCCO + [Cl]", "bond_dissociation_enthalpy_kcal_per_mol": 85.3}
{"substituent": "oxiranyl", "molecule": "ClCCCC1CO1", "product": "[Cl] + [CH2]CCC1CO1", "bond_dissociation_enthalpy_kcal_per_mol": 85.3}
{"substituent": "amino", "molecule": "NCCCCl", "product": "[CH2]CCN + [Cl]", "bond_dissociation_enthalpy_kcal_per_mol": 85.6}
{"substituent": "formyl", "molecule": "O=CCCCCl", "product": "[CH2]CCC=O + [Cl]", "bond_dissociation_enthalpy_kcal_per_mol": 85.7}
{"substituent": "4-chlorophenyl", "molecule": "ClCCCc1ccc(Cl)cc1", "product": "[Cl] + [CH2]CCc1ccc(Cl)cc1", "bond_dissociation_enthalpy_kcal_per_mol": 85.9}
{"substituent": "2-thienyl", "molecule": "ClCCCc1cccs1", "product": "[Cl] + [CH2]CCc1cccs1", "bond_dissociation_enthalpy_kcal_per_mol": 86.0}
{"substituent": "acetyl", "molecule": "CC(=O)CCCCl", "product": "[CH2]CCC(C)=O + [Cl]", "bond_dissociation_enthalpy_kcal_per_mol": 86.1}
{"substituent": "4-methoxyphenyl", "molecule": "COc1ccc(CCCCl)cc1", "product": "[CH2]CCc1ccc(OC)cc1 + [Cl]", "bond_dissociation_enthalpy_kcal_per_mol": 86.2}
{"substituent": "4-aminophenyl", "molecule": "Nc1ccc(CCCCl)cc1", "product": "[CH2]CCc1ccc(N)cc1 + [Cl]", "bond_dissociation_enthalpy_kcal_per_mol": 86.2}

{"substituent": "formyl", "molecule": "[N-]=[N+]=NCC(=O)OCC=O", "product": "[N-]=[N+]=NCC(=O)O[CH]C=O + [H]", "bond_dissociation_enthalpy_kcal_per_mol": 89.8}
{"substituent": "methylthio", "molecule": "CSCOC(=O)CN=[N+]=[N-]", "product": "CS[CH]OC(=O)CN=[N+]=[N-] + [H]", "bond_dissociation_enthalpy_kcal_per_mol": 95.0}
{"substituent": "chloro", "molecule": "[N-]=[N+]=NCC(=O)OCCl", "product": "[N-]=[N+]=NCC(=O)O[CH]Cl + [H]", "bond_dissociation_enthalpy_kcal_per_mol": 98.1}
{"substituent": "ethyl", "molecule": "CCCOC(=O)CN=[N+]=[N-]", "product": "CC[CH]OC(=O)CN=[N+]=[N-] + [H]", "bond_dissociation_enthalpy_kcal_per_mol": 98.5}
{"substituent": "hydroxy", "molecule": "[N-]=[N+]=NCC(=O)OCO", "product": "[N-]=[N+]=NCC(=O)O[CH]O + [H]", "bond_dissociation_enthalpy_kcal_per_mol": 98.6}
{"substituent": "isopropyl", "molecule": "CC(C)COC(=O)CN=[N+]=[N-]", "product": "CC(C)[CH]OC(=O)CN=[N+]=[N-] + [H]", "bond_dissociation_enthalpy_kcal_per_mol": 98.9}
{"substituent": "H", "molecule": "COC(=O)CN=[N+]=[N-]", "product": "[CH2]OC(=O)CN=[N+]=[N-] + [H]", "bond_dissociation_enthalpy_kcal_per_mol": 100.0}
{"substituent": "fluoro", "molecule": "[N-]=[N+]=NCC(=O)OCF", "product": "[N-]=[N+]=NCC(=O)O[CH]F + [H]", "bond_dissociation_enthalpy_kcal_per_mol": 102.1}

Deprotonation enthalpy:

{"substituent": "nitro", "molecule": "CC#CNC(=O)N[N+](=O)[O-]", "product": "CC#C[N-]C(=O)N[N+](=O)[O-]", "deprotonation_enthalpy_kcal_per_mol": 330.9}
{"substituent": "4-pyridyl", "molecule": "CC#CNC(=O)Nc1ccncc1", "product": "CC#C[N-]C(=O)Nc1ccncc1", "deprotonation_enthalpy_kcal_per_mol": 334.6}
{"substituent": "methoxy", "molecule": "CC#CNC(=O)NOC", "product": "CC#C[N-]C(=O)NOC", "deprotonation_enthalpy_kcal_per_mol": 341.9}
{"substituent": "propargyl", "molecule": "C#CCNC(=O)NC#CC", "product": "C#CCNC(=O)[N-]C#CC", "deprotonation_enthalpy_kcal_per_mol": 344.9}
{"substituent": "cyclobutyl", "molecule": "CC#CNC(=O)NC1CCC1", "product": "CC#C[N-]C(=O)NC1CCC1", "deprotonation_enthalpy_kcal_per_mol": 347.7}
{"substituent": "H", "molecule": "CC#CNC(N)=O", "product": "CC#C[N-]C(N)=O", "deprotonation_enthalpy_kcal_per_mol": 348.1}